Conformers (calculated, gas phase, atoms numbered as in the SMILES, hydrogens last, ±0.1 kcal/mol)

O=C(/C=C(\O)Cc1ccccc1)Cc1ccco1

conformer,shape,energy above the lowest (kcal/mol)
1,O1-C2-C3-C4 -1°; C3-C4-O5-H20 0°; C3-C4-C6-C7 -2°; C4-C6-C7-C8 -94°; O1-C2-C13-C14 154°; hydrogen bond O5-H···O1 1.65 Å,0.00
2,O1-C2-C3-C4 -2°; C3-C4-O5-H20 0°; C3-C4-C6-C7 102°; C4-C6-C7-C8 -99°; O1-C2-C13-C14 123°; hydrogen bond O5-H···O1 1.66 Å,1.20
3,O1-C2-C3-C4 3°; C3-C4-O5-H20 0°; C3-C4-C6-C7 -102°; C4-C6-C7-C8 72°; O1-C2-C13-C14 -126°; hydrogen bond O5-H···O1 1.67 Å,1.22
4,O1-C2-C3-C4 0°; C3-C4-O5-H20 -1°; C3-C4-C6-C7 107°; C4-C6-C7-C8 -95°; O1-C2-C13-C14 -129°; hydrogen bond O5-H···O1 1.66 Å,1.23
5,O1-C2-C3-C4 -1°; C3-C4-O5-H20 -1°; C3-C4-C6-C7 108°; C4-C6-C7-C8 -91°; O1-C2-C13-C14 -130°; hydrogen bond O5-H···O1 1.66 Å,1.24

CC(=O)NC1=CCC[C@H]1[N+](=O)[O-]

conformer,shape,energy above the lowest (kcal/mol)
1,C1-C2-N4-C5 -179°; C2-N4-C5-C6 3°; C8-C9-N10-O11 -169°,0.00
2,C1-C2-N4-C5 179°; C2-N4-C5-C6 -178°; C8-C9-N10-O11 -75°,2.35
3,C1-C2-N4-C5 5°; C2-N4-C5-C6 19°; C8-C9-N10-O11 14°,3.92
4,C1-C2-N4-C5 8°; C2-N4-C5-C6 141°; C8-C9-N10-O11 39°,5.42

C=CC(=C)/C=C/c1ccc(C(F)(F)F)cc1

conformer,shape,energy above the lowest (kcal/mol)
1,C1-C2-C3-C4 -45°; C2-C3-C5-C6 -8°; C5-C6-C7-C8 -11°; C9-C10-C11-F12 164°,0.00
2,C1-C2-C3-C4 -44°; C2-C3-C5-C6 -7°; C5-C6-C7-C8 173°; C9-C10-C11-F12 157°,0.01
3,C1-C2-C3-C4 -173°; C2-C3-C5-C6 -139°; C5-C6-C7-C8 18°; C9-C10-C11-F12 -23°,0.16
4,C1-C2-C3-C4 153°; C2-C3-C5-C6 -22°; C5-C6-C7-C8 164°; C9-C10-C11-F12 -77°,0.78
5,C1-C2-C3-C4 36°; C2-C3-C5-C6 -148°; C5-C6-C7-C8 -162°; C9-C10-C11-F12 161°,2.62

C=CC(=C)/C=C\c1ccc(C(F)(F)F)cc1

conformer,shape,energy above the lowest (kcal/mol)
1,C1-C2-C3-C4 174°; C2-C3-C5-C6 123°; C5-C6-C7-C8 -37°; C9-C10-C11-F12 -43°,0.00
2,C1-C2-C3-C4 175°; C2-C3-C5-C6 125°; C5-C6-C7-C8 -38°; C9-C10-C11-F12 -157°,0.02
3,C1-C2-C3-C4 -174°; C2-C3-C5-C6 -123°; C5-C6-C7-C8 -145°; C9-C10-C11-F12 40°,0.03
4,C1-C2-C3-C4 -173°; C2-C3-C5-C6 58°; C5-C6-C7-C8 -151°; C9-C10-C11-F12 162°,0.70

C[Si](C)(C)[C@H]1CC[C@]2(Oc3ncnc4ccccc34)C[C@]2(F)S1

conformer,shape,energy above the lowest (kcal/mol)
1,C1-Si2-C5-C6 161°; C7-C8-O9-C10 -79°; C8-O9-C10-N11 4°,0.00
2,C1-Si2-C5-C6 54°; C7-C8-O9-C10 -81°; C8-O9-C10-N11 2°,0.28
3,C1-Si2-C5-C6 -67°; C7-C8-O9-C10 -81°; C8-O9-C10-N11 1°,0.30
4,C1-Si2-C5-C6 -170°; C7-C8-O9-C10 73°; C8-O9-C10-N11 -4°,1.29

OCc1cc(CO)on1

conformer,shape,energy above the lowest (kcal/mol)
1,H10-O1-C2-C3 -15°; O1-C2-C3-C4 -176°; C4-C5-C6-O7 -111°; C5-C6-O7-H16 -61°; hydrogen bond O1-H···N9 2.14 Å,0.00
2,H10-O1-C2-C3 -63°; O1-C2-C3-C4 -58°; C4-C5-C6-O7 -12°; C5-C6-O7-H16 -66°,0.01
3,H10-O1-C2-C3 7°; O1-C2-C3-C4 176°; C4-C5-C6-O7 -3°; C5-C6-O7-H16 178°; hydrogen bond O1-H···N9 2.11 Å,0.51
4,H10-O1-C2-C3 -176°; O1-C2-C3-C4 43°; C4-C5-C6-O7 -12°; C5-C6-O7-H16 -64°,0.96